**Electron affinities of radicals (computed, isolated molecules, 298.15 K, ±0.4 kcal/mol)**

radical: anion; electron affinity (kcal/mol)
[O]C=CC[N+](=O)[O-]: O=[N+]([O-])CC=C[O-]; 60.0
[O]CC=CCc1ccc([N+](=O)[O-])cc1: O=[N+]([O-])c1ccc(CC=CC[O-])cc1; 60.0
[O]B(O)CC=CCCl: [O-]B(O)CC=CCCl; 76.5
[O]B(O)CC=CS: [O-]B(O)CC=CS; 73.4
OB(O)CC=C[S]: OB(O)CC=C[S-]; 59.5
[O]B(O)CC=C[SiH3]: [O-]B(O)CC=C[SiH3]; 75.4